Geometry (computed, gas phase, Å, at the energy minimum):

COc1ccc(C(=O)OC(C)(C)C)c(C#CF)c1, C14H15FO3

Rotational constants (GHz): 0.668, 0.252, 0.191

33
COc1ccc(C(=O)OC(C)(C)C)c(C#CF)c1
C -2.1747 -0.3919 2.7978
O -3.0194 -0.3037 3.8510
H -1.9498 -2.4885 3.1661
C -1.8124 0.6812 1.9955
H 1.1340 1.6729 -2.9983
C 1.2813 -1.0169 -3.3369
H 3.9466 -0.7291 -2.5560
H -0.3828 -2.8103 1.2554
H 3.6103 -0.1678 -0.9153
C -3.5614 0.9727 4.1410
C -1.6579 -1.6632 2.5338
C 1.9050 -0.1862 -2.2278
F -0.2455 3.8024 -1.0683
H 1.9218 -0.9662 -4.2173
C 0.5452 -1.1188 -0.4418
H 2.7851 1.2921 -3.5129
H 0.3046 -0.6124 -3.6015
H 3.1076 -1.7932 -1.4167
H -4.1998 0.8344 5.0065
O 0.9725 -0.0494 -1.1104
C -0.6304 1.6792 0.1525
H -2.2008 1.6712 2.1724
C -0.9251 0.5052 0.9210
H -2.7735 1.6887 4.3786
C -0.4689 2.7241 -0.4137
H -4.1544 1.3461 3.3052
O 0.8784 -2.2592 -0.6707
C 3.2234 -0.7639 -1.7413
H 1.1701 -2.0552 -3.0408
H 2.4782 1.8582 -1.8628
C -0.4030 -0.7695 0.6564
C -0.7906 -1.8354 1.4779
C 2.0864 1.2523 -2.6785

C#Cc1ccc(N(N)[C@H](Nc2cocn2)C(N)=O)c(Cl)c1C(N)=O, C14H13ClN6O3

Rotational constants (GHz): 0.328, 0.183, 0.151

37
C#Cc1ccc(N(N)[C@H](Nc2cocn2)C(N)=O)c(Cl)c1C(N)=O
C 1.5258 1.8495 -1.2654
N 3.1099 -2.6243 -1.0199
C 0.7811 3.1097 0.2582
C -1.3878 -0.3715 3.1891
O -0.7058 0.4297 3.7914
C -1.5304 -0.3038 -1.0987
C -1.4585 -0.3805 1.6843
C 1.8959 -0.5360 -1.0783
H -2.8085 -1.8505 3.2690
N -2.1265 -1.3365 3.7939
C -2.5828 0.2146 -0.3654
C -0.4215 -0.8610 -0.4646
C 1.6223 3.1244 -1.7156
H -3.4323 0.6525 -0.8689
H 2.3584 -2.9278 -0.4262
H -1.5572 -0.2876 -2.1764
H -2.2202 -1.2901 4.7931
O 1.1417 3.9474 -0.7230
H 2.0198 -0.2826 -0.0258
H 0.6230 -0.8531 -3.1123
N 1.8508 0.6496 -1.8972
C -2.5563 0.1952 1.0306
H 0.9308 -2.4414 -2.8195
H -5.3619 1.6451 2.9565
H 2.6852 0.7036 -2.4691
H 3.9072 -3.2091 -1.1874
H 1.9710 3.5911 -2.6153
N 0.9805 1.8583 0.0068
C -4.5600 1.2218 2.4040
C -3.6402 0.7525 1.7789
C 3.1037 -1.3727 -1.5148
N 0.3596 -1.6542 -2.5400
H 0.3674 3.5388 1.1529
N 0.6861 -1.3683 -1.1882
Cl 0.8801 -1.7002 1.7667
C -0.4216 -0.9182 0.9333
O 3.9711 -0.9148 -2.2370